Enthalpies of homolysis (calculated, isolated molecules, 298.15 K, machine-learned potential, ±2 kJ/mol)

**CC(C)(C)C(CB(O)O)=NO**

{"bond": "N-O", "radicals_formed": "CC(C)(C)C(=[N])CB(O)O + hydroxyl radical, [OH]", "enthalpy_of_homolysis_kj_per_mol": 264}
{"bond": "C-C", "radicals_formed": "methyl radical, [CH3] + C[C](C)C(CB(O)O)=NO", "enthalpy_of_homolysis_kj_per_mol": 318}
{"bond": "O-H", "radicals_formed": "CC(C)(C)C(CB(O)O)=N[O] + hydrogen atom, [H]", "enthalpy_of_homolysis_kj_per_mol": 359}
{"bond": "C-H", "radicals_formed": "CC(C)(C)C([CH]B(O)O)=NO + hydrogen atom, [H]", "enthalpy_of_homolysis_kj_per_mol": 376}
{"bond": "C-C", "radicals_formed": "tert-butyl radical, C[C](C)C + ON=[C]CB(O)O", "enthalpy_of_homolysis_kj_per_mol": 389}
{"bond": "C-C", "radicals_formed": "CC(C)(C)[C]=NO + [CH2]B(O)O", "enthalpy_of_homolysis_kj_per_mol": 401}
{"bond": "C-B", "radicals_formed": "[CH2]C(=NO)C(C)(C)C + O[B]O", "enthalpy_of_homolysis_kj_per_mol": 407}
{"bond": "C-H", "radicals_formed": "[CH2]C(C)(C)C(CB(O)O)=NO + hydrogen atom, [H]", "enthalpy_of_homolysis_kj_per_mol": 432}
{"bond": "O-H", "radicals_formed": "CC(C)(C)C(CB([O])O)=NO + hydrogen atom, [H]", "enthalpy_of_homolysis_kj_per_mol": 495}
{"bond": "B-O", "radicals_formed": "CC(C)(C)C(C[B]O)=NO + hydroxyl radical, [OH]", "enthalpy_of_homolysis_kj_per_mol": 638}

**O=C(O)c1ccncc1Cl**

{"bond": "C-Cl", "radicals_formed": "O=C(O)c1[c]cncc1 + chlorine atom, [Cl]", "enthalpy_of_homolysis_kj_per_mol": 388}
{"bond": "C-C", "radicals_formed": "O=[C]O + Clc1[c]ccnc1", "enthalpy_of_homolysis_kj_per_mol": 425}
{"bond": "C-O", "radicals_formed": "O=[C]c1ccncc1Cl + hydroxyl radical, [OH]", "enthalpy_of_homolysis_kj_per_mol": 450}
{"bond": "O-H", "radicals_formed": "[O]C(=O)c1ccncc1Cl + hydrogen atom, [H]", "enthalpy_of_homolysis_kj_per_mol": 454}
{"bond": "C-H", "radicals_formed": "O=C(O)c1c[c]ncc1Cl + hydrogen atom, [H]", "enthalpy_of_homolysis_kj_per_mol": 455}
{"bond": "C-H", "radicals_formed": "O=C(O)c1ccn[c]c1Cl + hydrogen atom, [H]", "enthalpy_of_homolysis_kj_per_mol": 456}
{"bond": "C-H", "radicals_formed": "O=C(O)c1[c]cncc1Cl + hydrogen atom, [H]", "enthalpy_of_homolysis_kj_per_mol": 477}

**CSN1CCN(C(C)(C)C)CC1**

{"bond": "C-S", "radicals_formed": "methyl radical, [CH3] + CC(C)(C)N1CCN([S])CC1", "enthalpy_of_homolysis_kj_per_mol": 243}
{"bond": "N-S", "radicals_formed": "C[S] + CC(C)(C)N1CC[N]CC1", "enthalpy_of_homolysis_kj_per_mol": 261}
{"bond": "C-N", "radicals_formed": "CSN1CC[N]CC1 + tert-butyl radical, C[C](C)C", "enthalpy_of_homolysis_kj_per_mol": 321}
{"bond": "C-C", "radicals_formed": "CSN1CCN([C](C)C)CC1 + methyl radical, [CH3]", "enthalpy_of_homolysis_kj_per_mol": 344}
{"bond": "C-H", "radicals_formed": "CSN1C[CH]N(C(C)(C)C)CC1 + hydrogen atom, [H]", "enthalpy_of_homolysis_kj_per_mol": 387}
{"bond": "C-H", "radicals_formed": "[CH2]SN1CCN(C(C)(C)C)CC1 + hydrogen atom, [H]", "enthalpy_of_homolysis_kj_per_mol": 394}
{"bond": "C-H", "radicals_formed": "CSN1[CH]CN(C(C)(C)C)CC1 + hydrogen atom, [H]", "enthalpy_of_homolysis_kj_per_mol": 399}
{"bond": "C-H", "radicals_formed": "[CH2]C(C)(C)N1CCN(SC)CC1 + hydrogen atom, [H]", "enthalpy_of_homolysis_kj_per_mol": 424}